# Calculated enthalpies of isomers (isolated molecules, 298.15 K)

## C6H9F3O2 (±2 kJ/mol)

| isomer | enthalpy above the lowest of these (kJ/mol) |
| --- | --- |
| FC(F)(F)O[C@H]1CCCCO1 | 0 |
| C[C@H]1CO[C@H](OC(F)(F)F)C1 | 4 |
| C[C@H]1OCC[C@@H]1OC(F)(F)F | 23 |
| OC[C@H]1C[C@H](C(F)(F)F)CO1 | 26 |
| FC(F)(F)[C@H]1CCOCOC1 | 52 |
| CO[C@]1(C(F)(F)F)CCCO1 | 53 |

## C11H16N4O4S2 (±4 kJ/mol)

| isomer | enthalpy above the lowest of these (kJ/mol) |
| --- | --- |
| CS[C@H](NC(=O)[C@H]1C[C@H]2OCS[C@H]2N1)Nc1nc(O)co1 | 0 |
| O=C[C@H]1[C@H](CO)NCN1/C(=N\c1cncs1)O[C@H](O)CS | 76 |
| C=C(OC)[C@]1(NC(=O)c2nnsn2)CCC[C@H]1S(C)(=O)=O | 109 |
| Cc1cc(S(=O)(=O)CN(C)N)c2cn[nH]c2c1S(C)(=O)=O | 163 |

## C8H14O3 (±0.9 kJ/mol)

| isomer | enthalpy above the lowest of these (kJ/mol) |
| --- | --- |
| CO[C@H]1CC[C@@H](CCO)C1=O | 0 |
| CO[C@H]1CC[C@H](CCO)C1=O | 2 |

## C6H9NOS (±1.7 kJ/mol)

| isomer | enthalpy above the lowest of these (kJ/mol) |
| --- | --- |
| NC(=O)C(=S)CC1CC1 | 0 |
| COCCC(=S)CC#N | 54 |
| CC#C/C(CSC)=N\O | 228 |
| C#CC/C(CSC)=N\O | 243 |

## C11H7F4NO2 (±1.2 kJ/mol)

| isomer | enthalpy above the lowest of these (kJ/mol) |
| --- | --- |
| O=C1NC(=O)[C@H](c2ccc(F)cc2)[C@H]1C(F)(F)F | 0 |
| O=C1NC(=O)[C@H](C(F)(F)F)[C@@H]1c1ccc(F)cc1 | 12 |

## C9H15NO7 (±1.1 kJ/mol)

| isomer | enthalpy above the lowest of these (kJ/mol) |
| --- | --- |
| CCO[C@]1(O)CC[C@@](O)(C(=O)O)C[C@H]1[N+](=O)[O-] | 0 |
| CCO[C@]1(O)CC[C@](O)(C(=O)O)C[C@@H]1[N+](=O)[O-] | 8 |
| CCO[C@]1(O)CC[C@@](O)(C(=O)O)C[C@@H]1[N+](=O)[O-] | 11 |
| CCO[C@]1(O)CC[C@](O)(C(=O)O)C[C@H]1[N+](=O)[O-] | 16 |

## C5H13BO2Si (±1.7 kJ/mol)

| isomer | enthalpy above the lowest of these (kJ/mol) |
| --- | --- |
| C[Si](C)(C)/C=C/B(O)O | 0 |
| C[Si](C)(C)CBC(=O)O | 228 |

## C10H14O3 (±1 kJ/mol)

| isomer | enthalpy above the lowest of these (kJ/mol) |
| --- | --- |
| C=CC/C(O)=C/C(=O)CCC(C)=O | 0 |
| C=CC/C(O)=C\C(=O)CCC(C)=O | 38 |